Bond dissociation enthalpy by substituent (computed, gas phase, 298.15 K, ±0.4 kcal/mol):

| substituent | molecule | product | bond dissociation enthalpy (kcal/mol) |
| --- | --- | --- | --- |
| methylthio | CSc1cccc(CCC=O)c1 | CSc1cccc(C[CH]C=O)c1 + [H] | 90.3 |
| aminomethyl | NCc1cccc(CCC=O)c1 | NCc1cccc(C[CH]C=O)c1 + [H] | 90.3 |
| phenyl | O=CCCc1cccc(-c2ccccc2)c1 | O=C[CH]Cc1cccc(-c2ccccc2)c1 + [H] | 90.6 |
| acetoxy | CC(=O)Oc1cccc(CCC=O)c1 | CC(=O)Oc1cccc(C[CH]C=O)c1 + [H] | 90.7 |
| carbamoyl | NC(=O)c1cccc(CCC=O)c1 | NC(=O)c1cccc(C[CH]C=O)c1 + [H] | 91.3 |

| substituent | molecule | product | bond dissociation enthalpy (kcal/mol) |
| --- | --- | --- | --- |
| H | CCCCC(C)=O | CCC[CH]C(C)=O + [H] | 91.8 |
| acetamido | CC(=O)CCCCNC(C)=O | CC(=O)[CH]CCCNC(C)=O + [H] | 92.1 |
| bromo | CC(=O)CCCCBr | CC(=O)[CH]CCCBr + [H] | 92.2 |
| cyano | CC(=O)CCCCC#N | CC(=O)[CH]CCCC#N + [H] | 92.8 |
| methoxycarbonyl | COC(=O)CCCCC(C)=O | COC(=O)CCC[CH]C(C)=O + [H] | 93.3 |

| substituent | molecule | product | bond dissociation enthalpy (kcal/mol) |
| --- | --- | --- | --- |
| methylthio | CSCCCCl | CSC[CH]CCl + [H] | 97.7 |
| methoxymethyl | COCCCCCl | COCC[CH]CCl + [H] | 98.3 |
| propargyl | C#CCCCCCl | C#CCC[CH]CCl + [H] | 98.7 |
| carbamoyl | NC(=O)CCCCl | NC(=O)C[CH]CCl + [H] | 98.8 |
| ethynyl | C#CCCCCl | C#CC[CH]CCl + [H] | 99.5 |